## Geometry and vibrations (computed, gas phase, Å, at the energy minimum)

### ON[C@@H]1CC[C@@H]2CCN[C@H]2O1, C7H14N2O2

25
C7H14N2O2
H 1.5811 -1.0448 1.7142
H -0.6839 1.0502 -0.6132
H -0.3004 -1.7950 0.3085
H 2.6098 2.9225 0.8167
H -0.5491 -0.6697 -2.5119
H -2.9286 0.5099 -0.3743
C 0.6453 0.8573 1.5837
H 1.5356 0.2021 -1.0779
H -0.5759 -2.3829 -2.0806
C -2.2904 -1.2287 -1.3232
C -0.8117 -1.3815 -1.7259
N 0.8759 2.1696 0.9606
H 2.0029 -1.4442 -0.6559
H -2.6936 -2.1837 -0.9840
H 0.1318 2.7675 1.3083
C 1.6371 -0.1751 1.0568
H -2.9075 -0.8848 -2.1530
C 1.3475 -0.6175 -0.3803
O 2.0587 2.7109 1.5721
O -0.7094 0.5228 1.3613
H 2.6383 0.2425 1.1583
N -2.3028 -0.2605 -0.1999
H 0.7506 0.9420 2.6674
C -0.1140 -1.0075 -0.4297
C -0.9473 0.1786 0.0020

Frequencies (harmonic, cm-1): 74, 101, 131, 152, 241, 292, 329, 345, 352, 395, 423, 513, 548, 582, 595, 694, 795, 850, 857, 894, 899, 931, 942, 979, 992, 1028, 1040, 1056, 1112, 1130, 1139, 1145, 1178, 1187, 1197, 1214, 1247, 1263, 1306, 1322, 1338, 1351, 1355, 1368, 1388, 1399, 1413, 1416, 1434, 1461, 1481, 1486, 1500, 1504, 1534, 2965, 3019, 3037, 3040, 3043, 3044, 3056, 3082, 3087, 3106, 3113, 3470, 3580, 3842
Zero-point energy: 139.2 kcal/mol
Entropy at 298.15 K (vibrations below 60 cm^-1 counted as 60): 408.5 J/(mol K)
Rotational constants (GHz): 2.374, 0.737, 0.640

### ON[C@@H]1CC[C@H]2CCN[C@H]2O1, C7H14N2O2

25
C7H14N2O2
O 0.9791 -1.1000 -0.4389
O 3.5968 -1.2281 0.1673
H -0.5133 1.3533 1.1494
H 1.7961 0.5377 0.5114
C 0.3924 -0.4669 1.8141
H -0.4520 -1.1769 -1.7989
H -1.6211 0.3065 2.0186
C -1.3122 -0.2559 -0.0358
H 2.3345 -2.1851 1.3268
C -0.1540 -0.4800 -1.0096
H 3.1084 -1.4493 -0.6374
C -0.8088 0.3107 1.2910
H -2.8464 1.3037 -0.1674
N 2.6129 -1.2152 1.1980
H -1.4076 2.0044 -2.4391
C -1.0977 1.6683 -1.4498
H 0.5470 0.8408 -2.4230
N 0.1277 0.8555 -1.5073
C 1.4718 -0.4750 0.7552
C -2.1542 0.7561 -0.8057
H 0.7853 -0.0175 2.7250
H -2.7350 0.2502 -1.5779
H -1.8370 -1.1955 0.1385
H -0.9246 2.5582 -0.8420
H 0.1119 -1.5000 2.0374

Frequencies (harmonic, cm-1): 74, 129, 140, 184, 208, 269, 316, 362, 382, 490, 497, 516, 534, 595, 680, 706, 801, 802, 843, 871, 904, 922, 936, 965, 1009, 1016, 1054, 1065, 1074, 1103, 1129, 1138, 1179, 1186, 1230, 1233, 1246, 1262, 1299, 1315, 1328, 1345, 1358, 1365, 1394, 1400, 1412, 1419, 1425, 1455, 1486, 1496, 1500, 1504, 1541, 3014, 3032, 3034, 3038, 3050, 3072, 3077, 3078, 3090, 3108, 3108, 3452, 3589, 3709
Zero-point energy: 139.4 kcal/mol
Entropy at 298.15 K (vibrations below 60 cm^-1 counted as 60): 402.9 J/(mol K)
Rotational constants (GHz): 2.281, 0.782, 0.662